Bond dissociation enthalpies of NNc1cnco1, calculated (isolated molecules, 298.15 K, ±1.8 kJ/mol)

bond	radicals formed	bond dissociation enthalpy (kJ/mol)
C-H	NNc1[c]nco1 + [H]	501.2
C-H	NNc1cn[c]o1 + [H]	497.5
C-N	[NH]N + [c]1cnco1	384.7
N-H	[NH]Nc1cnco1 + [H]	346.8
N-H	N[N]c1cnco1 + [H]	294.8
N-N	[NH2] + [NH]c1cnco1	184.1